# Proton affinities (computed, isolated molecules, 298.15 K, machine-learned potential, ±0.5 kcal/mol)

## CCC1CCCC(C(C)=O)C1

| ion formed | atom | proton affinity (kcal/mol) |
| --- | --- | --- |
| CCC1CCCC(C(C)=[OH+])C1 | O | 204.2 |

## NCc1ccc2cccc(C=O)c2c1

| ion formed | atom | proton affinity (kcal/mol) |
| --- | --- | --- |
| [NH3+]Cc1ccc2cccc(C=O)c2c1 | N | 222.3 |
| NCc1ccc2cccc(C=[OH+])c2c1 | O | 209.5 |

## NCc1cncc([N+](=O)[O-])c1

| ion formed | atom | proton affinity (kcal/mol) |
| --- | --- | --- |
| NCc1c[nH+]cc([N+](=O)[O-])c1 | N | 215.6 |
| [NH3+]Cc1cncc([N+](=O)[O-])c1 | N | 207.3 |

## Cc1coc(S)n1

| ion formed | atom | proton affinity (kcal/mol) |
| --- | --- | --- |
| Cc1coc(S)[nH+]1 | N | 216.3 |
| Cc1coc([SH2+])n1 | S | 175.0 |

## O=[N+]([O-])C(F)(F)c1nn[nH]n1

| ion formed | atom | proton affinity (kcal/mol) |
| --- | --- | --- |
| O=[N+]([O-])C(F)(F)c1n[nH]n[nH+]1 | N | 187.9 |
| O=[N+]([O-])C(F)(F)c1nn[nH][nH+]1 | N | 172.9 |
| O=[N+]([O-])C(F)(F)c1n[nH][nH+]n1 | N | 172.0 |

## C#CC(O)C(=O)OCOC

| ion formed | atom | proton affinity (kcal/mol) |
| --- | --- | --- |
| C#CC(O)C(=[OH+])OCOC | O | 201.5 |
| C#CC(O)C(=O)OC[OH+]C | O | 190.9 |
| C#CC(O)C(=O)[OH+]COC | O | 180.5 |